Tautomers, computed (isolated molecules, 298.15 K, ±0.03 eV):

tautomer A: tautomer B | ΔH (A to B) (eV) | ΔG (A to B) (eV)
- CN(C)C=C(O)OCc1ccccc1: CN(C)CC(=O)OCc1ccccc1 | -0.934 | -0.936